## Heats of reaction (calculated, gas phase, 298.15 K, from a machine-learned potential, ±0.03 eV)

reaction: reaction enthalpy (eV)
N#CCC=CCC(=O)OO + CSC (dimethyl sulfide) ⇌ N#CCC=CCC(=O)O + CS(C)=O (dimethyl sulfoxide): -2.085
N#CCC=CCC(=O)OO + O (water) ⇌ N#CCC(O)CCC(=O)OO: -0.587